Computed geometry (isolated molecules, Å, at the energy minimum)

13
C5H3N3O2
C -0.1568 -0.3614 1.7795
C 0.7373 -1.1421 -1.3053
N -0.7688 2.0520 -0.7899
C -0.2569 0.3496 0.5648
N -0.7888 1.5904 0.4665
N -0.2280 1.1243 -1.5199
H 0.6230 -0.2130 -2.9424
C 0.1016 0.0644 -0.7365
O 1.0423 -2.0992 -0.6518
O 0.9447 -1.0705 -2.6279
H -1.1715 2.1584 1.2034
H 0.0001 -1.4970 3.7352
C -0.0782 -0.9560 2.8244

Structure: C#Cc1[nH]nnc1C(=O)O

35
C11H20N2OSi
C 1.7353 1.7390 -2.0343
C -2.8176 0.1111 3.6799
H -3.7800 0.3766 3.2449
H -0.2060 -0.4438 -3.7773
H 0.9760 1.8226 -2.8125
C -1.1047 -0.8987 -0.9838
C -0.3446 0.4011 0.8933
O -0.9824 -0.2937 -3.2318
C -2.2829 -1.1811 -0.3109
H -2.7875 -0.9765 3.8057
H -3.3970 -0.9934 1.5041
C -2.4832 -0.7384 0.9893
C -1.5289 0.0747 1.5934
Si 1.6158 0.0743 -1.1909
C 2.0416 -1.2779 -2.4170
H 1.2865 1.8171 0.8641
H 1.8659 -2.2623 -1.9844
H 0.0044 2.1926 1.9990
H 2.7167 1.8692 -2.4945
N -1.7405 0.6206 2.8595
H 3.1731 0.8103 0.6652
H 1.5803 2.5624 -1.3364
C -0.0844 -0.1394 -0.3761
H 3.1087 -1.1898 -2.6357
H -3.0567 -1.7551 -0.8064
H -0.8901 0.7743 3.3729
H 1.1651 0.9168 2.3683
C 2.9675 -0.1003 0.1067
H 2.7155 -0.8832 0.8245
H -1.7635 -1.9389 -2.5420
H -2.7567 0.5787 4.6591
N -0.9355 -1.4052 -2.3047
H 1.5119 -1.2438 -3.3657
H 3.8932 -0.3972 -0.3896
C 0.5848 1.3777 1.5639

Structure: CNc1ccc(NO)c([Si](C)(C)C)c1C